# Conformers, calculated (isolated molecules, atoms numbered as in the SMILES, hydrogens last, machine-learned potential, ±0.004 eV)

## COC(=O)C[C@@](O)(OC)C(=O)OC

{"conformer": "1", "shape": "C1-O2-C3-O4 0°; O2-C3-C5-C6 -152°; C3-C5-C6-O7 65°; C5-C6-O7-H19 -133°; C5-C6-O8-C9 -177°; hydrogen bond O7-H···O11 2.02 Å", "energy_above_the_lowest_ev": 0.000}
{"conformer": "2", "shape": "C1-O2-C3-O4 1°; O2-C3-C5-C6 -152°; C3-C5-C6-O7 66°; C5-C6-O7-H19 -146°; C5-C6-O8-C9 -63°; hydrogen bond O7-H···O11 2.06 Å", "energy_above_the_lowest_ev": 0.064}
{"conformer": "3", "shape": "C1-O2-C3-O4 0°; O2-C3-C5-C6 -140°; C3-C5-C6-O7 -58°; C5-C6-O7-H19 43°; C5-C6-O8-C9 -172°; hydrogen bond O7-H···O4 1.88 Å", "energy_above_the_lowest_ev": 0.079}
{"conformer": "4", "shape": "C1-O2-C3-O4 0°; O2-C3-C5-C6 -142°; C3-C5-C6-O7 -60°; C5-C6-O7-H19 46°; C5-C6-O8-C9 178°; hydrogen bond O7-H···O4 1.92 Å", "energy_above_the_lowest_ev": 0.109}

## N#CCC(=O)OO[N+](=O)[O-]

{"conformer": "1", "shape": "C2-C3-C4-O5 9°; C3-C4-O6-O7 180°; C4-O6-O7-N8 82°; O6-O7-N8-O9 178°", "energy_above_the_lowest_ev": 0.000}
{"conformer": "2", "shape": "C2-C3-C4-O5 -153°; C3-C4-O6-O7 174°; C4-O6-O7-N8 82°; O6-O7-N8-O9 178°", "energy_above_the_lowest_ev": 0.019}
{"conformer": "3", "shape": "C2-C3-C4-O5 116°; C3-C4-O6-O7 3°; C4-O6-O7-N8 105°; O6-O7-N8-O9 174°", "energy_above_the_lowest_ev": 0.120}
{"conformer": "4", "shape": "C2-C3-C4-O5 -4°; C3-C4-O6-O7 0°; C4-O6-O7-N8 95°; O6-O7-N8-O9 -11°", "energy_above_the_lowest_ev": 0.165}

12
N#CCC(=O)OO[N+](=O)[O-] conformer 1, 0.000 eV
N -0.6108 3.0738 -2.0080
C -0.6554 2.3356 -1.1217
C -0.7314 1.4309 0.0187
C -0.2967 0.0295 -0.3482
O 0.2082 -0.3519 -1.3483
O -0.5749 -0.7651 0.7535
O -0.2119 -2.0961 0.4986
N 1.2665 -2.2363 0.7311
O 1.5855 -3.3635 0.5512
O 1.8497 -1.2509 1.0427
H -1.7467 1.4062 0.4118
H -0.0822 1.7877 0.8187

12
N#CCC(=O)OO[N+](=O)[O-] conformer 2, 0.019 eV
N 3.0720 0.5606 -0.5029
C 2.2734 0.0889 0.1851
C 1.2848 -0.5015 1.0827
C -0.1443 -0.4525 0.5850
O -1.1131 -0.4339 1.2697
O -0.1498 -0.4709 -0.7926
O -1.4674 -0.5538 -1.2725
N -2.0600 0.8293 -1.2750
O -3.1611 0.7779 -1.7118
O -1.3714 1.7017 -0.8636
H 1.5334 -1.5499 1.2512
H 1.3035 0.0041 2.0448

12
N#CCC(=O)OO[N+](=O)[O-] conformer 3, 0.120 eV
N -1.7129 0.8796 1.3476
C -1.1504 -0.0680 1.0008
C -0.4247 -1.2530 0.5535
C 1.0433 -0.9826 0.2801
O 1.9491 -1.4703 0.8723
O 1.3613 -0.1581 -0.7839
O 0.2119 0.3575 -1.4213
N 0.0677 1.8274 -1.0106
O -0.8273 2.3029 -1.6213
O 0.8331 2.2142 -0.1995
H -0.9009 -1.6369 -0.3474
H -0.4502 -2.0126 1.3298

12
N#CCC(=O)OO[N+](=O)[O-] conformer 4, 0.165 eV
N -3.0074 -1.9115 -0.1000
C -1.9990 -1.3679 0.0421
C -0.7013 -0.7273 0.2256
C -0.8527 0.7753 0.3158
O -1.8475 1.4046 0.1896
O 0.3058 1.4946 0.5985
O 1.4390 0.6695 0.7465
N 2.1570 0.6105 -0.5810
O 1.5721 1.0535 -1.5134
O 3.2103 0.0842 -0.4365
H -0.2224 -1.1058 1.1270
H -0.0540 -0.9795 -0.6143

## CC(=O)NC/C=N/CC(C)(C)C

{"conformer": "1", "shape": "C1-C2-N4-C5 -179°; C2-N4-C5-C6 177°; N4-C5-C6-N7 1°; C6-N7-C8-C9 123°; N7-C8-C9-C10 -179°", "energy_above_the_lowest_ev": 0.000}
{"conformer": "2", "shape": "C1-C2-N4-C5 179°; C2-N4-C5-C6 -179°; N4-C5-C6-N7 0°; C6-N7-C8-C9 123°; N7-C8-C9-C10 -180°", "energy_above_the_lowest_ev": 0.000}
{"conformer": "3", "shape": "C1-C2-N4-C5 -177°; C2-N4-C5-C6 82°; N4-C5-C6-N7 125°; C6-N7-C8-C9 125°; N7-C8-C9-C10 60°", "energy_above_the_lowest_ev": 0.110}
{"conformer": "4", "shape": "C1-C2-N4-C5 -177°; C2-N4-C5-C6 84°; N4-C5-C6-N7 124°; C6-N7-C8-C9 -122°; N7-C8-C9-C10 180°", "energy_above_the_lowest_ev": 0.111}

## CC(=O)NC/C=N\CC(C)(C)C

{"conformer": "1", "shape": "C1-C2-N4-C5 -176°; C2-N4-C5-C6 82°; N4-C5-C6-N7 -117°; C6-N7-C8-C9 148°; N7-C8-C9-C10 -178°", "energy_above_the_lowest_ev": 0.000}
{"conformer": "2", "shape": "C1-C2-N4-C5 -179°; C2-N4-C5-C6 77°; N4-C5-C6-N7 -180°; C6-N7-C8-C9 119°; N7-C8-C9-C10 -62°", "energy_above_the_lowest_ev": 0.014}
{"conformer": "3", "shape": "C1-C2-N4-C5 -178°; C2-N4-C5-C6 114°; N4-C5-C6-N7 -83°; C6-N7-C8-C9 130°; N7-C8-C9-C10 60°", "energy_above_the_lowest_ev": 0.014}
{"conformer": "4", "shape": "C1-C2-N4-C5 -176°; C2-N4-C5-C6 97°; N4-C5-C6-N7 123°; C6-N7-C8-C9 -109°; N7-C8-C9-C10 -58°", "energy_above_the_lowest_ev": 0.027}

## C=C[C@@H](Br)CCO

{"conformer": "1", "shape": "C1-C2-C3-Br4 116°; C2-C3-C5-C6 175°; C3-C5-C6-O7 -60°; C5-C6-O7-H16 171°", "energy_above_the_lowest_ev": 0.000}
{"conformer": "2", "shape": "C1-C2-C3-Br4 119°; C2-C3-C5-C6 65°; C3-C5-C6-O7 61°; C5-C6-O7-H16 -178°", "energy_above_the_lowest_ev": 0.016}
{"conformer": "3", "shape": "C1-C2-C3-Br4 -120°; C2-C3-C5-C6 174°; C3-C5-C6-O7 -60°; C5-C6-O7-H16 171°", "energy_above_the_lowest_ev": 0.026}
{"conformer": "4", "shape": "C1-C2-C3-Br4 114°; C2-C3-C5-C6 172°; C3-C5-C6-O7 -59°; C5-C6-O7-H16 -71°", "energy_above_the_lowest_ev": 0.033}
{"conformer": "5", "shape": "C1-C2-C3-Br4 114°; C2-C3-C5-C6 57°; C3-C5-C6-O7 57°; C5-C6-O7-H16 -84°", "energy_above_the_lowest_ev": 0.047}

16
C=C[C@@H](Br)CCO conformer 1, 0.000 eV
C 1.5789 0.8341 -2.1599
C 1.3784 0.8887 -0.8443
C 0.6057 -0.1398 -0.0996
Br 1.8442 -1.0386 1.1494
C -0.5630 0.4406 0.6772
C -1.4298 -0.6022 1.3446
O -1.9393 -1.4480 0.3206
H 2.1253 1.6089 -2.6769
H 1.2020 0.0084 -2.7486
H 1.7663 1.7159 -0.2608
H 0.2689 -0.9348 -0.7578
H -1.1754 0.9952 -0.0386
H -0.1983 1.1482 1.4234
H -0.8405 -1.1754 2.0630
H -2.2454 -0.1074 1.8779
H -2.3783 -2.1940 0.7302

16
C=C[C@@H](Br)CCO conformer 2, 0.016 eV
C 2.2739 0.2911 -0.3718
C 1.4196 -0.4501 0.3319
C 0.1731 -1.0195 -0.2451
Br 0.2809 -2.9811 -0.1276
C -1.0914 -0.5701 0.4698
C -1.3193 0.9193 0.3119
O -1.4627 1.1851 -1.0781
H 3.1615 0.7081 0.0809
H 2.1022 0.4931 -1.4207
H 1.5990 -0.6533 1.3821
H 0.1070 -0.8105 -1.3081
H -1.0178 -0.8144 1.5310
H -1.9458 -1.1086 0.0616
H -2.2224 1.2056 0.8565
H -0.4744 1.4778 0.7235
H -1.5831 2.1276 -1.1978

16
C=C[C@@H](Br)CCO conformer 3, 0.026 eV
C 2.5627 0.0344 -0.1877
C 1.7318 0.2650 0.8282
C 0.2440 0.2726 0.7358
Br -0.3552 2.0724 1.2990
C -0.3378 -0.0621 -0.6211
C -1.8459 -0.1699 -0.6194
O -2.1980 -1.2045 0.2916
H 2.2097 -0.1602 -1.1899
H 3.6313 0.0366 -0.0331
H 2.1337 0.4636 1.8140
H -0.1914 -0.3699 1.4964
H 0.0723 -1.0297 -0.9215
H -0.0263 0.6792 -1.3580
H -2.2909 0.7800 -0.3166
H -2.1914 -0.4109 -1.6277
H -3.1485 -1.1966 0.4099

16
C=C[C@@H](Br)CCO conformer 4, 0.033 eV
C -1.0085 -2.5548 0.2057
C -1.0551 -1.3042 0.6620
C -0.6322 -0.1300 -0.1456
Br -2.2290 0.9776 -0.4855
C 0.4259 0.7178 0.5390
C 1.0008 1.8057 -0.3496
O 1.6002 1.2751 -1.5235
H -0.6796 -2.7698 -0.8023
H -1.3029 -3.3896 0.8241
H -1.3991 -1.0965 1.6689
H -0.3009 -0.4311 -1.1356
H 1.2320 0.0424 0.8447
H 0.0124 1.1609 1.4473
H 0.2093 2.4671 -0.6945
H 1.7182 2.4040 0.2169
H 2.4084 0.8253 -1.2720

## CC(=O)[C@@H]1C[N@@]1[S@@](C)=O

{"conformer": "1", "shape": "C1-C2-C4-C5 53°; C5-N6-S7-C8 -89°", "energy_above_the_lowest_ev": 0.000}
{"conformer": "2", "shape": "C1-C2-C4-C5 34°; C5-N6-S7-C8 -90°", "energy_above_the_lowest_ev": 0.006}
{"conformer": "3", "shape": "C1-C2-C4-C5 -161°; C5-N6-S7-C8 -90°", "energy_above_the_lowest_ev": 0.032}
{"conformer": "4", "shape": "C1-C2-C4-C5 47°; C5-N6-S7-C8 159°", "energy_above_the_lowest_ev": 0.157}

18
CC(=O)[C@@H]1C[N@@]1[S@@](C)=O conformer 1, 0.000 eV
C -2.2881 -0.3532 1.2419
C -2.1942 -0.2896 -0.2571
O -3.1653 -0.3461 -0.9779
C -0.8360 -0.1473 -0.8705
C 0.2704 -1.0814 -0.5182
N 0.2543 0.2787 0.0153
S 1.3508 1.3756 -0.7150
C 2.6782 0.9745 0.4152
O 1.7772 0.8718 -2.0316
H -1.5445 -1.0290 1.6611
H -3.2887 -0.6645 1.5233
H -2.0777 0.6356 1.6491
H -0.8313 0.2140 -1.8920
H 0.1147 -1.8568 0.2176
H 0.9724 -1.2848 -1.3171
H 3.5368 1.5684 0.1134
H 2.3724 1.2205 1.4286
H 2.8987 -0.0863 0.3140

18
CC(=O)[C@@H]1C[N@@]1[S@@](C)=O conformer 2, 0.006 eV
C 0.4472 -2.6145 -0.2113
C -0.2443 -1.9779 0.9640
O -0.5199 -2.5937 1.9697
C -0.6337 -0.5356 0.8590
C -1.0732 0.0758 -0.4258
N 0.2680 0.3371 0.0898
S 0.4980 1.8800 0.8072
C 0.9930 2.6439 -0.7328
O -0.8013 2.4814 1.1524
H -0.3031 -2.8878 -0.9554
H 0.9504 -3.5172 0.1196
H 1.1486 -1.9254 -0.6757
H -1.0778 -0.1233 1.7569
H -1.7965 0.8762 -0.3325
H -1.0969 -0.5153 -1.3295
H 1.1790 3.6924 -0.5154
H 1.8926 2.1590 -1.1025
H 0.1699 2.5450 -1.4379

18
CC(=O)[C@@H]1C[N@@]1[S@@](C)=O conformer 3, 0.032 eV
C 2.2871 2.1496 0.1187
C 0.8297 1.8319 -0.0575
O -0.0492 2.6473 0.0984
C 0.5039 0.4171 -0.4487
C -0.8158 0.1104 -1.0533
N -0.5671 -0.2021 0.3526
S -0.2695 -1.8535 0.7031
C -1.9995 -2.2215 0.9667
O 0.1193 -2.5826 -0.5182
H 2.4122 3.1901 0.3987
H 2.8232 1.9438 -0.8086
H 2.7125 1.4997 0.8847
H 1.3253 -0.2306 -0.7331
H -1.5068 0.9274 -1.1982
H -0.8378 -0.7240 -1.7426
H -2.3690 -1.6188 1.7920
H -2.5362 -2.0029 0.0455
H -2.0622 -3.2813 1.1996

18
CC(=O)[C@@H]1C[N@@]1[S@@](C)=O conformer 4, 0.157 eV
C -1.3372 -1.9149 0.5310
C 0.1069 -1.6573 0.8561
O 0.8964 -2.5457 1.0914
C 0.5845 -0.2384 0.8696
C -0.1589 0.8413 1.5677
N -0.2246 0.7408 0.1108
S 0.7666 1.9298 -0.6636
C 0.8641 1.0087 -2.1929
O -0.0921 3.0854 -0.9193
H -1.5832 -2.9395 0.7893
H -1.4893 -1.7547 -0.5361
H -1.9969 -1.2195 1.0464
H 1.6638 -0.1373 0.8416
H -1.0887 0.6255 2.0722
H 0.4378 1.6389 1.9927
H 1.4454 1.6107 -2.8867
H 1.3573 0.0548 -2.0149
H -0.1517 0.8712 -2.5552